Acidities, calculated (isolated molecules, 298.15 K, ±0.6 kcal/mol)

FC(F)(F)c1c[nH]c2cc(Br)ccc12

ion formed: atom, deprotonation enthalpy (kcal/mol)
FC(F)(F)c1c[n-]c2cc(Br)ccc12: N, 331.1

COC(=O)c1cccc2ccc(S)cc12

COC(=O)c1cccc2ccc([S-])cc12: S, 334.3

COc1ccc2nc(C(C)=O)[nH]c2c1

COc1ccc2nc(C(C)=O)[n-]c2c1: N, 338.3
[CH2-]C(=O)c1nc2ccc(OC)cc2[nH]1: C, 354.1

COC(=O)CNC(=O)NCCc1ccccc1

COC(=O)C[N-]C(=O)NCCc1ccccc1: N, 351.8
COC(=O)[CH-]NC(=O)NCCc1ccccc1: C, 352.3
COC(=O)CNC(=O)[N-]CCc1ccccc1: N, 354.7